# Vibrations (computed, gas phase, harmonic)

## CN[C@@H]1N[C@@H](C#Cc2cc[nH]n2)CS1, C9H12N4S

Frequencies (harmonic, cm-1): 8, 37, 46, 80, 103, 139, 161, 188, 222, 255, 323, 357, 419, 460, 473, 529, 536, 545, 570, 654, 661, 710, 770, 774, 779, 802, 842, 871, 891, 943, 945, 971, 992, 1057, 1060, 1084, 1093, 1119, 1146, 1150, 1182, 1213, 1214, 1231, 1272, 1303, 1322, 1357, 1379, 1386, 1448, 1466, 1481, 1486, 1493, 1498, 1504, 1528, 1561, 2314, 2978, 3005, 3072, 3084, 3096, 3139, 3141, 3269, 3288, 3512, 3559, 3686
Zero-point energy: 551.7 kJ/mol
Entropy at 298.15 K (vibrations below 60 cm^-1 counted as 60): 491.0 J/(mol K)
Rotational constants (GHz): 1.613, 0.218, 0.197

## CN[C@@H]1N[C@H](C#Cc2cc[nH]n2)CS1, C9H12N4S

Frequencies (harmonic, cm-1): 9, 36, 45, 88, 118, 129, 148, 193, 206, 243, 307, 356, 430, 448, 477, 519, 539, 542, 553, 623, 662, 710, 711, 771, 782, 786, 871, 876, 895, 944, 954, 986, 1010, 1054, 1076, 1086, 1097, 1123, 1147, 1155, 1186, 1214, 1239, 1242, 1262, 1308, 1319, 1343, 1380, 1396, 1458, 1473, 1486, 1492, 1494, 1500, 1503, 1528, 1561, 2314, 3016, 3044, 3062, 3073, 3090, 3129, 3134, 3269, 3288, 3467, 3534, 3684
Zero-point energy: 551.4 kJ/mol
Entropy at 298.15 K (vibrations below 60 cm^-1 counted as 60): 492.3 J/(mol K)
Rotational constants (GHz): 1.534, 0.215, 0.194

## CN[C@@H]1N[C@H](F)CCC[C@@]1(C(F)F)[Si](C)(C)C, C11H23F3N2Si

Frequencies (harmonic, cm-1): 34, 66, 82, 94, 100, 121, 146, 154, 158, 164, 176, 184, 188, 202, 212, 222, 232, 242, 258, 284, 294, 319, 331, 352, 387, 443, 473, 495, 537, 574, 598, 616, 651, 686, 693, 703, 713, 760, 767, 776, 794, 833, 851, 864, 869, 874, 917, 949, 985, 998, 1024, 1056, 1073, 1087, 1097, 1124, 1138, 1150, 1170, 1174, 1206, 1225, 1247, 1269, 1279, 1284, 1291, 1327, 1353, 1362, 1373, 1379, 1388, 1395, 1401, 1417, 1422, 1456, 1462, 1464, 1466, 1468, 1474, 1481, 1484, 1492, 1498, 1500, 1508, 1511, 1530, 2972, 2998, 3003, 3014, 3025, 3028, 3032, 3045, 3048, 3067, 3088, 3093, 3098, 3099, 3106, 3112, 3124, 3125, 3126, 3131, 3141, 3560, 3567
Zero-point energy: 894.4 kJ/mol
Entropy at 298.15 K (vibrations below 60 cm^-1 counted as 60): 602.2 J/(mol K)
Rotational constants (GHz): 0.579, 0.337, 0.307

## CN[C@@H]1N[C@@H](N(N)C(C)=O)[C@@H](OC(F)(F)F)[C@@H](C(C)(C)C)[C@H]1C, C14H27F3N4O2

Frequencies (harmonic, cm-1): 12, 33, 39, 56, 80, 85, 91, 105, 108, 153, 161, 170, 177, 183, 190, 199, 213, 227, 233, 248, 260, 266, 269, 282, 305, 320, 332, 346, 378, 391, 403, 414, 435, 446, 451, 474, 496, 508, 570, 588, 600, 622, 638, 654, 691, 730, 756, 768, 810, 813, 834, 879, 889, 925, 947, 950, 958, 963, 978, 991, 1008, 1016, 1024, 1042, 1048, 1057, 1068, 1080, 1089, 1109, 1127, 1139, 1147, 1169, 1181, 1204, 1225, 1240, 1255, 1259, 1267, 1284, 1310, 1315, 1321, 1334, 1343, 1358, 1362, 1372, 1388, 1397, 1400, 1402, 1405, 1412, 1423, 1431, 1441, 1451, 1454, 1480, 1484, 1488, 1492, 1494, 1499, 1499, 1505, 1506, 1512, 1521, 1526, 1531, 1533, 1699, 1729, 2954, 2980, 2999, 3023, 3027, 3037, 3043, 3050, 3050, 3085, 3095, 3095, 3101, 3107, 3108, 3114, 3121, 3127, 3132, 3142, 3159, 3170, 3172, 3472, 3531, 3540, 3544
Zero-point energy: 1124.0 kJ/mol
Entropy at 298.15 K (vibrations below 60 cm^-1 counted as 60): 689.6 J/(mol K)
Rotational constants (GHz): 0.291, 0.256, 0.181

## CN[C@@H]1N[C@@H](N(N)C(C)=O)[C@H](OC(F)(F)F)[C@H](C(C)(C)C)[C@@H]1C, C14H27F3N4O2

Frequencies (harmonic, cm-1): 21, 35, 40, 49, 54, 77, 85, 92, 118, 125, 148, 152, 172, 181, 189, 196, 209, 216, 226, 236, 256, 262, 272, 284, 293, 311, 332, 337, 366, 384, 396, 405, 422, 446, 454, 478, 497, 511, 533, 598, 604, 621, 629, 652, 667, 687, 728, 767, 775, 819, 836, 859, 900, 912, 941, 947, 950, 961, 982, 990, 1016, 1028, 1031, 1040, 1048, 1059, 1060, 1061, 1097, 1115, 1128, 1145, 1163, 1174, 1203, 1207, 1223, 1242, 1256, 1259, 1272, 1278, 1297, 1318, 1334, 1338, 1350, 1352, 1362, 1375, 1393, 1397, 1400, 1402, 1406, 1412, 1421, 1436, 1440, 1451, 1461, 1484, 1486, 1486, 1494, 1499, 1501, 1502, 1507, 1514, 1518, 1523, 1528, 1532, 1537, 1703, 1724, 2966, 3007, 3024, 3027, 3030, 3042, 3053, 3056, 3076, 3076, 3096, 3101, 3104, 3110, 3117, 3123, 3125, 3128, 3132, 3152, 3156, 3172, 3172, 3451, 3514, 3531, 3543
Zero-point energy: 1123.0 kJ/mol
Entropy at 298.15 K (vibrations below 60 cm^-1 counted as 60): 701.2 J/(mol K)
Rotational constants (GHz): 0.269, 0.237, 0.180

## CN[C@@H]1N[C@@H](OC(F)(F)F)C[C@H]1Cl, C6H10ClF3N2O

Frequencies (harmonic, cm-1): 23, 32, 56, 81, 122, 177, 187, 217, 300, 302, 330, 368, 417, 456, 475, 505, 578, 610, 632, 667, 719, 775, 799, 836, 863, 933, 970, 996, 1012, 1023, 1049, 1110, 1156, 1169, 1171, 1183, 1204, 1214, 1262, 1279, 1293, 1307, 1333, 1344, 1385, 1389, 1423, 1457, 1466, 1484, 1496, 1506, 1527, 2995, 3021, 3086, 3086, 3113, 3127, 3134, 3163, 3522, 3579
Zero-point energy: 463.5 kJ/mol
Entropy at 298.15 K (vibrations below 60 cm^-1 counted as 60): 473.0 J/(mol K)
Rotational constants (GHz): 1.231, 0.394, 0.347